# Computed deprotonation enthalpy by substituent (isolated molecules, 298.15 K, machine-learned potential, ±0.6 kcal/mol)

substituent,molecule,product,deprotonation enthalpy (kcal/mol)
dihydroxyboryl,O=C(O)C(Cc1ccc(Cl)cc1)B(O)O,O=C([O-])C(Cc1ccc(Cl)cc1)B(O)O,326.6
acetoxy,CC(=O)OC(Cc1ccc(Cl)cc1)C(=O)O,CC(=O)OC(Cc1ccc(Cl)cc1)C(=O)[O-],332.2
difluoromethyl,O=C(O)C(Cc1ccc(Cl)cc1)C(F)F,O=C([O-])C(Cc1ccc(Cl)cc1)C(F)F,328.7
H,O=C(O)CCc1ccc(Cl)cc1,O=C([O-])CCc1ccc(Cl)cc1,339.1
methylthio,CSC(Cc1ccc(Cl)cc1)C(=O)O,CSC(Cc1ccc(Cl)cc1)C(=O)[O-],333.8
vinyl,C=CC(Cc1ccc(Cl)cc1)C(=O)O,C=CC(Cc1ccc(Cl)cc1)C(=O)[O-],335.9
amino,NC(Cc1ccc(Cl)cc1)C(=O)O,NC(Cc1ccc(Cl)cc1)C(=O)[O-],335.1